Calculated enthalpies of homolysis (gas phase, 298.15 K, some bonds left out, from a machine-learned potential, ±0.03 eV)

CC(=O)Nc1nc(C(C)C)co1

bond	radicals formed	enthalpy of homolysis (eV)
C-C	C[CH]c1coc(NC(C)=O)n1 + [CH3]	3.349
C-N	C[C]=O + CC(C)c1coc([NH])n1	3.358
C-H	C[C](C)c1coc(NC(C)=O)n1 + [H]	3.786
C-C	[CH3] + CC(C)c1coc(N[C]=O)n1	3.916
N-H	CC(=O)[N]c1nc(C(C)C)co1 + [H]	4.083
C-H	[CH2]C(=O)Nc1nc(C(C)C)co1 + [H]	4.247
C-H	[CH2]C(C)c1coc(NC(C)=O)n1 + [H]	4.449
C-C	CC(=O)Nc1n[c]co1 + C[CH]C	4.778
C-N	CC([NH])=O + CC(C)c1co[c]n1	5.108
C-H	CC(=O)Nc1nc(C(C)C)[c]o1 + [H]	5.289

COC1CC1(C[Si](C)(C)C)NCc1ccc(N)cn1

bond	radicals formed	enthalpy of homolysis (eV)
C-N	COC1CC1([NH])C[Si](C)(C)C + [CH2]c1ccc(N)cn1	2.846
C-H	COC1CC1(C[Si](C)(C)C)N[CH]c1ccc(N)cn1 + [H]	3.397
C-Si	[CH2]C1(NCc2ccc(N)cn2)CC1OC + C[Si](C)C	3.799
C-C	COC1C[C]1NCc1ccc(N)cn1 + [CH2][Si](C)(C)C	3.840
C-N	COC1C[C]1C[Si](C)(C)C + [NH]Cc1ccc(N)cn1	3.925
N-H	COC1CC1(C[Si](C)(C)C)NCc1ccc([NH])cn1 + [H]	3.932
N-H	COC1CC1(C[Si](C)(C)C)[N]Cc1ccc(N)cn1 + [H]	3.975
C-Si	COC1CC1(C[Si](C)C)NCc1ccc(N)cn1 + [CH3]	4.004
C-C	[CH2]NC1(C[Si](C)(C)C)CC1OC + Nc1cc[c]nc1	4.063
C-O	C[O] + C[Si](C)(C)CC1(NCc2ccc(N)cn2)[CH]C1	4.090
C-H	COC1CC1([CH][Si](C)(C)C)NCc1ccc(N)cn1 + [H]	4.170
C-H	[CH2]OC1CC1(C[Si](C)(C)C)NCc1ccc(N)cn1 + [H]	4.191
C-H	[CH2][Si](C)(C)CC1(NCc2ccc(N)cn2)CC1OC + [H]	4.392
C-H	CO[C]1CC1(C[Si](C)(C)C)NCc1ccc(N)cn1 + [H]	4.395
C-N	COC1CC1(C[Si](C)(C)C)NCc1cc[c]cn1 + [NH2]	4.528
C-H	COC1CC1(C[Si](C)(C)C)NCc1ccc(N)[c]n1 + [H]	4.612
C-H	COC1[CH]C1(C[Si](C)(C)C)NCc1ccc(N)cn1 + [H]	4.724
C-H	COC1CC1(C[Si](C)(C)C)NCc1c[c]c(N)cn1 + [H]	4.868
C-H	COC1CC1(C[Si](C)(C)C)NCc1[c]cc(N)cn1 + [H]	4.892